Bonds broken and formed (calculated, isolated molecules, 298.15 K, bond dissociation enthalpies in kJ/mol, from a machine-learned potential, ±1.9 kJ/mol)

OC1COC(Br)C1 + hydrogen chloride, Cl -> OC1COC(Br)C1Cl + hydrogen, [H][H]
Broken: C-H in OC1COC(Br)C1 408.2, Cl-H in hydrogen chloride, Cl 431.1
Formed: C-Cl in OC1COC(Br)C1Cl 336.1, H-H in hydrogen, [H][H] 435.4
ΔH = 839.3 - 771.5 = 67.8 kJ/mol